# Bonds broken and formed, computed (gas phase, 298.15 K, bond dissociation enthalpies in kJ/mol, ±2 kJ/mol)

CC(=O)Nc1cc(CO)n[nH]1 + N → NCO + CC(=O)Nc1ccn[nH]1; broken C-C in CC(=O)Nc1cc(CO)n[nH]1 441.5, N-H in N 448.6; formed C-N in NCO 368.7, C-H in CC(=O)Nc1ccn[nH]1 490.0; ΔH 890.1 - 858.7 = 31.4 kJ/mol

CC(=O)Nc1cc(Cl)n[nH]1 + CCl → C + CC(=O)Nc1[nH]nc(Cl)c1Cl; broken H-C in CC(=O)Nc1cc(Cl)n[nH]1 510.9, C-Cl in CCl 349.7; formed H-C in C 438.0, C-Cl in CC(=O)Nc1[nH]nc(Cl)c1Cl 432.0; ΔH 860.6 - 870.0 = -9.4 kJ/mol

CC(=O)Nc1cc(F)[nH]n1 + O → CC(=O)NO + Fc1ccn[nH]1; broken N-C in CC(=O)Nc1cc(F)[nH]n1 487.1, O-H in O 496.4; formed N-O in CC(=O)NO 294.1, C-H in Fc1ccn[nH]1 489.2; ΔH 983.5 - 783.3 = 200.2 kJ/mol

CC(=O)Nc1cc([N+](=O)[O-])[nH]n1 + F → CC(=O)Nc1cc(F)[nH]n1 + O=[NH+][O-]; broken C-N in CC(=O)Nc1cc([N+](=O)[O-])[nH]n1 318.1, F-H in F 570.3; formed C-F in CC(=O)Nc1cc(F)[nH]n1 536.8, N-H in O=[NH+][O-] 294.5; ΔH 888.4 - 831.3 = 57.1 kJ/mol

CC(=O)Nc1cc([N+](=O)[O-])n[nH]1 + Cl → CC(=O)Cl + Nc1cc([N+](=O)[O-])n[nH]1; broken C-N in CC(=O)Nc1cc([N+](=O)[O-])n[nH]1 345.4, Cl-H in Cl 431.1; formed C-Cl in CC(=O)Cl 352.4, N-H in Nc1cc([N+](=O)[O-])n[nH]1 363.7; ΔH 776.5 - 716.1 = 60.4 kJ/mol

CC(=O)Oc1cc(C#N)[nH]n1 + CCl → COC(C)=O + N#Cc1cc(Cl)n[nH]1; broken O-C in CC(=O)Oc1cc(C#N)[nH]n1 437.0, C-Cl in CCl 349.7; formed O-C in COC(C)=O 364.8, C-Cl in N#Cc1cc(Cl)n[nH]1 415.6; ΔH 786.7 - 780.4 = 6.3 kJ/mol